**Tautomeric equilibria (computed, isolated molecules, 298.15 K, ±0.4 kcal/mol)**

tautomer A      tautomer B      ΔH (A to B) (kcal/mol)  ΔG (A to B) (kcal/mol)
O=C(O)CC1OCOO1  OC(O)=CC1OCOO1  20.2                    20.7
O=CC1OCOO1      OC=C1OCOO1      7.8                     8.1
CC(=O)CC1COOO1  C=C(O)CC1COOO1  12.2                    13.4
CC(=O)CC1COOO1  CC(O)=CC1COOO1  9.1                     9.8
CC(=O)NC1COOO1  C=C(O)NC1COOO1  25.5                    26.4
CC(=O)NC1COOO1  CC(O)=NC1COOO1  11.1                    12.1
CC(=O)OC1COOO1  C=C(O)OC1COOO1  25.7                    26.2
COC(=O)C1COOO1  COC(O)=C1COOO1  26.8                    26.4